Conformers, calculated (isolated molecules, atoms numbered as in the SMILES, hydrogens last, machine-learned potential, ±0.4 kJ/mol)

CS(=O)(=O)[C@H]1CCCS[C@@H]2CCC[C@@H]21:

| conformer | shape | energy above the lowest (kJ/mol) |
| --- | --- | --- |
| 1 | C1-S2-C5-C6 48° | 0.0 |
| 2 | C1-S2-C5-C6 155° | 3.0 |
| 3 | C1-S2-C5-C6 -71° | 8.5 |
| 4 | C1-S2-C5-C6 58° | 8.6 |

C#Cc1cccc(C(=O)CC#N)c1:

| conformer | shape | energy above the lowest (kJ/mol) |
| --- | --- | --- |
| 1 | C6-C7-C8-O9 -4°; C7-C8-C10-C11 -64° | 0.0 |
| 2 | C6-C7-C8-O9 176°; C7-C8-C10-C11 -63° | 0.2 |
| 3 | C6-C7-C8-O9 0°; C7-C8-C10-C11 179° | 1.7 |
| 4 | C6-C7-C8-O9 180°; C7-C8-C10-C11 -179° | 3.0 |

O=C(O[C@]12CCCC[C@@H]1CCCN2)c1cnc[nH]1:

| conformer | shape | energy above the lowest (kJ/mol) |
| --- | --- | --- |
| 1 | O1-C2-O3-C4 1°; C2-O3-C4-C5 -69°; O1-C2-C14-C15 -180°; O3 on C4 axial; N13 on C4 equatorial; C10 on C9 equatorial; O3 on C4 axial; C5 on C4 equatorial; C8 on C9 equatorial; hydrogen bond N13-H···O1 2.27 Å | 0.0 |
| 2 | O1-C2-O3-C4 4°; C2-O3-C4-C5 -70°; O1-C2-C14-C15 -179°; O3 on C4 axial; N13 on C4 equatorial; C10 on C9 equatorial; O3 on C4 axial; C5 on C4 equatorial; C8 on C9 equatorial; hydrogen bond N13-H···O1 2.27 Å | 0.0 |
| 3 | O1-C2-O3-C4 1°; C2-O3-C4-C5 -69°; O1-C2-C14-C15 1°; O3 on C4 axial; N13 on C4 equatorial; C10 on C9 equatorial; O3 on C4 axial; C5 on C4 equatorial; C8 on C9 equatorial; hydrogen bond N13-H···O1 2.27 Å | 6.1 |
| 4 | O1-C2-O3-C4 0°; C2-O3-C4-C5 -69°; O1-C2-C14-C15 179°; hydrogen bond N13-H···O1 2.25 Å | 24.6 |

C=C(CCl)CO/C=C/OC(F)(F)F:

| conformer | shape | energy above the lowest (kJ/mol) |
| --- | --- | --- |
| 1 | C1-C2-C3-Cl4 -111°; C1-C2-C5-O6 11°; C2-C5-O6-C7 79°; C5-O6-C7-C8 -4°; C7-C8-O9-C10 123° | 0.0 |
| 2 | C1-C2-C3-Cl4 -116°; C1-C2-C5-O6 -127°; C2-C5-O6-C7 -178°; C5-O6-C7-C8 -2°; C7-C8-O9-C10 -175° | 1.9 |
| 3 | C1-C2-C3-Cl4 -116°; C1-C2-C5-O6 -126°; C2-C5-O6-C7 67°; C5-O6-C7-C8 -159°; C7-C8-O9-C10 -121° | 2.9 |
| 4 | C1-C2-C3-Cl4 -121°; C1-C2-C5-O6 -9°; C2-C5-O6-C7 -79°; C5-O6-C7-C8 5°; C7-C8-O9-C10 -121° | 3.6 |
| 5 | C1-C2-C3-Cl4 4°; C1-C2-C5-O6 128°; C2-C5-O6-C7 177°; C5-O6-C7-C8 2°; C7-C8-O9-C10 -180° | 7.0 |

O=C[C@H]([C@H](O)F)[C@]1(O)CCC[C@H](F)CC1:

| conformer | shape | energy above the lowest (kJ/mol) |
| --- | --- | --- |
| 1 | O1-C2-C3-C4 112°; C2-C3-C4-O5 -76°; C3-C4-O5-H19 -26°; C2-C3-C7-O8 57°; C3-C7-O8-H20 -61°; hydrogen bond O5-H···O8 1.87 Å; hydrogen bond O8-H···O1 2.01 Å | 0.0 |
| 2 | O1-C2-C3-C4 32°; C2-C3-C4-O5 -177°; C3-C4-O5-H19 175°; C2-C3-C7-O8 -164°; C3-C7-O8-H20 -51°; hydrogen bond O8-H···O5 1.95 Å | 3.6 |
| 3 | O1-C2-C3-C4 140°; C2-C3-C4-O5 68°; C3-C4-O5-H19 178°; C2-C3-C7-O8 -54°; C3-C7-O8-H20 62°; hydrogen bond O8-H···O1 1.96 Å | 6.8 |
| 4 | O1-C2-C3-C4 128°; C2-C3-C4-O5 63°; C3-C4-O5-H19 175°; C2-C3-C7-O8 51°; C3-C7-O8-H20 -58°; hydrogen bond O8-H···O1 2.01 Å | 9.3 |

O=C[C@H]([C@H](O)F)[C@]1(O)CCC[C@@H](F)CC1:

| conformer | shape | energy above the lowest (kJ/mol) |
| --- | --- | --- |
| 1 | O1-C2-C3-C4 -20°; C2-C3-C4-O5 55°; C3-C4-O5-H19 -50°; C2-C3-C7-O8 -64°; C3-C7-O8-H20 176°; hydrogen bond O5-H···O1 1.91 Å | 0.0 |
| 2 | O1-C2-C3-C4 -139°; C2-C3-C4-O5 48°; C3-C4-O5-H19 172°; C2-C3-C7-O8 47°; C3-C7-O8-H20 57° | 4.5 |
| 3 | O1-C2-C3-C4 -14°; C2-C3-C4-O5 51°; C3-C4-O5-H19 -51°; C2-C3-C7-O8 -63°; C3-C7-O8-H20 -73°; hydrogen bond O5-H···O1 1.90 Å | 6.8 |
| 4 | O1-C2-C3-C4 -24°; C2-C3-C4-O5 56°; C3-C4-O5-H19 -50°; C2-C3-C7-O8 -59°; C3-C7-O8-H20 -71°; hydrogen bond O5-H···O1 1.91 Å | 10.5 |
| 5 | O1-C2-C3-C4 -145°; C2-C3-C4-O5 -82°; C3-C4-O5-H19 -56°; C2-C3-C7-O8 149°; C3-C7-O8-H20 54°; hydrogen bond O5-H···O8 1.98 Å | 11.0 |